Calculated vibrations (isolated molecules, harmonic)

**C=CCNCN(C)C, C6H14N2**

Frequencies (harmonic, cm-1): 56, 69, 76, 130, 236, 250, 264, 315, 340, 402, 433, 444, 569, 654, 768, 870, 929, 940, 990, 994, 1023, 1064, 1070, 1113, 1127, 1164, 1177, 1198, 1247, 1263, 1313, 1316, 1327, 1371, 1425, 1437, 1462, 1467, 1492, 1494, 1498, 1511, 1515, 1516, 1522, 1696, 2926, 2932, 2938, 2960, 2974, 3074, 3075, 3086, 3124, 3141, 3147, 3162, 3235, 3540
Zero-point energy: 125.6 kcal/mol
Entropy at 298.15 K (vibrations below 60 cm^-1 counted as 60): 407.7 J/(mol K)
Rotational constants (GHz): 5.367, 0.834, 0.799

**C=CCNCSC, C5H11NS**

Frequencies (harmonic, cm-1): 32, 62, 92, 154, 188, 212, 302, 385, 450, 469, 641, 675, 748, 752, 882, 913, 947, 955, 972, 986, 1023, 1075, 1150, 1183, 1243, 1306, 1314, 1314, 1357, 1383, 1456, 1462, 1478, 1491, 1494, 1510, 1695, 2999, 3036, 3065, 3071, 3117, 3128, 3142, 3145, 3160, 3236, 3549
Zero-point energy: 97.8 kcal/mol
Entropy at 298.15 K (vibrations below 60 cm^-1 counted as 60): 395.5 J/(mol K)
Rotational constants (GHz): 3.954, 1.186, 1.057

**C=CCNCc1ccccc1, C10H13N**

Frequencies (harmonic, cm-1): 28, 48, 68, 106, 200, 207, 282, 356, 411, 433, 446, 489, 600, 627, 650, 711, 754, 776, 839, 862, 922, 933, 942, 984, 990, 990, 1006, 1019, 1022, 1048, 1071, 1105, 1144, 1172, 1176, 1195, 1236, 1255, 1268, 1313, 1327, 1351, 1373, 1395, 1462, 1487, 1493, 1502, 1511, 1533, 1634, 1654, 1696, 2956, 2957, 3052, 3063, 3142, 3164, 3169, 3180, 3189, 3197, 3206, 3236, 3527
Zero-point energy: 130.3 kcal/mol
Entropy at 298.15 K (vibrations below 60 cm^-1 counted as 60): 426.9 J/(mol K)
Rotational constants (GHz): 2.457, 0.522, 0.505

**CC(=O)CNCBr, C4H8BrNO**

Frequencies (harmonic, cm-1): 45, 67, 113, 150, 197, 292, 379, 396, 472, 535, 610, 721, 836, 878, 931, 978, 1085, 1100, 1197, 1216, 1246, 1285, 1290, 1384, 1408, 1474, 1484, 1488, 1500, 1522, 1782, 2967, 3045, 3058, 3117, 3127, 3167, 3212, 3550
Zero-point energy: 76.2 kcal/mol
Entropy at 298.15 K (vibrations below 60 cm^-1 counted as 60): 393.7 J/(mol K)
Rotational constants (GHz): 4.204, 0.646, 0.620

**CC(=O)CNCC(C)=O, C6H11NO2**

Frequencies (harmonic, cm-1): 65, 78, 95, 112, 124, 142, 188, 279, 331, 385, 433, 462, 516, 611, 624, 738, 804, 842, 869, 908, 967, 1017, 1039, 1065, 1125, 1159, 1206, 1228, 1273, 1328, 1362, 1372, 1396, 1398, 1461, 1465, 1474, 1484, 1485, 1486, 1522, 1758, 1774, 3019, 3042, 3042, 3056, 3097, 3115, 3116, 3117, 3163, 3165, 3512
Zero-point energy: 105.6 kcal/mol
Entropy at 298.15 K (vibrations below 60 cm^-1 counted as 60): 423.2 J/(mol K)
Rotational constants (GHz): 2.242, 1.315, 1.151

**CC(=O)CNCF, C4H8FNO**

Frequencies (harmonic, cm-1): 51, 74, 102, 174, 204, 344, 384, 469, 546, 615, 735, 848, 881, 936, 965, 1030, 1089, 1188, 1225, 1247, 1258, 1310, 1385, 1406, 1418, 1474, 1486, 1491, 1521, 1526, 1782, 2989, 3046, 3051, 3079, 3118, 3149, 3167, 3554
Zero-point energy: 77.7 kcal/mol
Entropy at 298.15 K (vibrations below 60 cm^-1 counted as 60): 374.2 J/(mol K)
Rotational constants (GHz): 6.166, 1.243, 1.169